Distorted molecules, computed positions (Å) and forces (eV/Å, ±0.009). Atoms in the order of the SMILES, hydrogens last

COC(C)(OC)c1cccs1:

Energy above the relaxed shape: 0.392 eV

atom x y z Fx Fy Fz
C1 0.464 0.392 -2.735 -2.123 0.117 -0.489
O2 0.148 0.771 -1.392 0.465 0.441 -1.327
C3 0.358 -0.223 -0.442 1.299 -0.411 -0.716
C4 1.784 -0.798 -0.467 -1.475 -1.403 -1.341
O5 -0.460 -1.299 -0.664 -2.176 -0.889 -0.405
C6 -1.900 -0.960 -0.725 0.840 -2.605 0.638
C7 0.089 0.421 0.829 -0.358 0.245 3.176
C8 -0.024 -0.188 2.078 0.048 -0.118 -0.754
C9 -0.271 0.717 3.150 0.044 -0.685 -0.641
C10 -0.348 1.992 2.708 0.360 0.508 -0.913
S11 -0.082 2.105 0.994 -0.262 0.446 0.609
H12 1.504 0.338 -2.943 0.982 -0.236 0.144
H13 0.054 1.188 -3.385 0.144 -0.352 0.476
H14 -0.064 -0.557 -3.019 0.656 0.706 0.342
H15 1.930 -1.345 -1.419 -0.079 0.260 0.489
H16 1.896 -1.509 0.326 0.029 -0.253 0.455
H17 2.502 -0.053 -0.397 1.245 1.481 0.257
H18 -2.426 -1.956 -0.896 0.785 1.356 0.194
H19 -2.205 -0.571 0.240 -0.127 0.240 -0.017
H20 -2.105 -0.299 -1.529 -0.115 0.666 -0.581
H21 0.055 -1.262 2.204 -0.016 0.135 -0.047
H22 -0.398 0.405 4.167 -0.010 0.003 0.263
H23 -0.466 2.885 3.278 -0.151 0.348 0.189

Oc1cc(-c2ccccc2)n[nH]1:

Energy above the relaxed shape: 3.841 eV

atom x y z Fx Fy Fz
O1 -1.193 1.060 4.086 -0.213 -0.478 -0.415
C2 -0.674 0.920 2.850 2.270 7.335 8.113
C3 -0.692 0.295 1.819 -13.984 -17.270 -2.543
C4 0.003 0.477 0.804 5.859 3.064 -6.012
C5 0.196 -0.094 -0.534 -0.280 -0.289 0.052
C6 -0.568 -1.179 -0.964 -0.007 0.009 0.016
C7 -0.380 -1.719 -2.232 0.012 0.014 0.001
C8 0.575 -1.180 -3.086 -0.022 -0.023 -0.007
C9 1.339 -0.096 -2.663 -0.012 0.002 0.035
C10 1.153 0.444 -1.399 0.002 0.068 0.117
N11 0.722 1.522 1.203 1.856 2.067 -0.031
N12 0.287 1.774 2.459 1.940 2.511 0.570
H13 -1.885 0.408 4.203 -0.105 -0.105 0.030
H14 -1.607 -0.762 1.789 2.499 2.931 0.140
H15 -1.314 -1.606 -0.310 -0.011 0.006 0.039
H16 -0.981 -2.559 -2.550 -0.002 -0.005 -0.001
H17 0.721 -1.600 -4.071 0.001 0.011 0.013
H18 2.084 0.328 -3.322 0.005 0.010 0.003
H19 1.744 1.285 -1.065 0.000 -0.005 -0.002
H20 0.680 2.528 2.990 0.189 0.144 -0.117

N#Cc1ccc(-c2nccc(C3CCC3)n2)cc1:

Energy above the relaxed shape: 0.700 eV

atom x y z Fx Fy Fz
N1 0.882 -2.673 6.336 0.016 0.004 0.056
C2 0.805 -2.047 5.365 -0.089 -0.279 -0.043
C3 0.709 -1.272 4.162 0.864 1.902 1.309
C4 0.242 -1.864 2.988 0.133 0.403 0.051
C5 0.152 -1.113 1.827 -0.010 0.025 -0.042
C6 0.526 0.233 1.826 0.057 -0.204 0.405
C7 0.432 1.037 0.582 0.033 0.063 0.052
N8 0.806 2.319 0.662 0.004 0.013 0.001
C9 0.717 3.024 -0.463 -0.001 0.020 -0.017
C10 0.265 2.477 -1.653 0.006 0.007 -0.006
C11 -0.102 1.134 -1.637 -0.003 0.016 -0.017
C12 -0.605 0.432 -2.853 0.004 0.002 -0.007
C13 0.062 -0.904 -3.264 -0.009 -0.007 -0.018
C14 -1.331 -1.418 -3.684 0.002 0.021 0.035
C15 -1.942 -0.345 -2.757 -0.013 -0.009 -0.023
N16 -0.015 0.417 -0.512 -0.005 -0.042 0.041
C17 0.993 0.818 3.005 0.601 -0.109 2.479
C18 1.129 0.127 4.279 -3.809 -4.656 -9.759
H19 -0.045 -2.906 2.993 0.018 0.020 0.063
H20 -0.207 -1.557 0.911 0.000 -0.004 -0.001
H21 1.019 4.063 -0.404 -0.005 -0.017 -0.001
H22 0.200 3.065 -2.555 -0.003 0.001 -0.003
H23 -0.625 1.123 -3.697 -0.001 -0.005 0.007
H24 0.419 -1.421 -2.375 0.010 -0.003 0.005
H25 0.852 -0.864 -4.011 -0.003 0.005 0.002
H26 -1.535 -1.196 -4.730 -0.002 -0.003 -0.012
H27 -1.572 -2.459 -3.486 0.003 -0.005 0.006
H28 -2.069 -0.726 -1.745 -0.003 0.004 -0.002
H29 -2.846 0.169 -3.076 0.012 -0.004 0.004
H30 1.279 1.859 2.992 -0.030 0.078 -0.204
H31 1.446 0.523 5.082 2.223 2.763 5.637

CS/C=C\[C@@H](O)C(N)=O:

Energy above the relaxed shape: 0.277 eV

atom x y z Fx Fy Fz
C1 2.657 -0.276 2.034 -0.823 0.709 0.821
S2 1.702 0.039 0.527 0.113 -0.059 0.237
C3 0.166 -0.654 1.003 0.530 -0.224 1.683
C4 -0.842 -0.855 0.176 -2.243 -0.614 0.636
C5 -0.910 -0.526 -1.256 2.717 0.361 0.358
O6 -1.586 -1.454 -1.978 -0.880 -1.010 -0.343
C7 -1.455 0.860 -1.487 0.584 0.703 -0.341
N8 -0.780 1.931 -0.985 0.847 -1.390 0.798
O9 -2.412 0.956 -2.220 -0.956 0.377 -0.370
H10 2.160 0.181 2.934 0.508 -0.153 -0.996
H11 3.623 0.186 1.859 0.062 -0.115 0.175
H12 2.738 -1.330 2.246 0.226 -0.331 -0.256
H13 0.077 -0.897 2.097 0.066 0.258 -1.248
H14 -1.818 -1.242 0.545 0.920 0.186 0.041
H15 0.136 -0.547 -1.613 -0.012 0.445 -0.031
H16 -2.276 -0.954 -2.413 -0.588 0.166 -0.436
H17 -1.147 2.841 -1.114 -0.312 0.520 -0.130
H18 0.002 1.793 -0.330 -0.758 0.170 -0.598